Distorted molecules: computed positions (Å) and forces (kJ/mol/Å, ±0.9); atoms in the order of the SMILES, hydrogens last

## O=C1OC[C@H](CO)[C@@H]1CCO

Energy above the relaxed shape: 174.8 kJ/mol

| atom | x (Å) | y (Å) | z (Å) | Fx (kJ/mol/Å) | Fy (kJ/mol/Å) | Fz (kJ/mol/Å) |
| --- | --- | --- | --- | --- | --- | --- |
| O1 | 2.400 | 1.732 | -0.168 | 437.8 | 159.6 | 153.3 |
| C2 | 1.315 | 1.531 | -0.495 | -153.3 | -63.9 | -116.3 |
| O3 | 0.506 | 2.451 | -1.047 | -74.8 | -95.4 | 46.6 |
| C4 | -0.697 | 1.705 | -1.376 | -153.7 | 272.8 | -254.3 |
| C5 | -0.735 | 0.417 | -0.583 | 69.4 | 339.6 | 115.0 |
| C6 | -1.387 | 0.724 | 0.713 | -42.5 | 175.4 | 246.0 |
| O7 | -1.635 | -0.487 | 1.399 | -122.0 | -33.2 | 253.7 |
| C8 | 0.740 | 0.181 | -0.493 | -130.5 | -248.0 | -189.5 |
| C9 | 1.244 | -0.788 | 0.488 | 261.9 | 12.5 | 361.2 |
| C10 | 0.997 | -2.293 | 0.300 | 4.5 | 198.8 | -308.5 |
| O11 | -0.305 | -2.656 | -0.070 | -314.2 | 217.2 | 321.1 |
| H12 | -1.547 | 2.470 | -1.175 | 112.2 | -152.6 | -31.7 |
| H13 | -0.623 | 1.573 | -2.523 | -39.1 | -18.1 | 173.4 |
| H14 | -1.312 | -0.262 | -1.038 | -159.5 | -268.8 | -190.0 |
| H15 | -2.373 | 1.288 | 0.647 | 117.8 | -52.6 | -39.2 |
| H16 | -0.685 | 1.373 | 1.352 | -86.1 | -61.2 | -77.4 |
| H17 | -2.075 | -0.313 | 2.314 | 123.1 | -32.8 | -256.3 |
| H18 | 0.959 | -0.316 | -1.468 | 27.5 | 71.9 | 8.0 |
| H19 | 0.875 | -0.502 | 1.530 | 41.6 | -23.5 | -108.4 |
| H20 | 2.436 | -0.635 | 0.574 | -246.8 | -38.1 | -22.9 |
| H21 | 1.519 | -2.528 | -0.624 | 69.6 | -42.4 | 15.3 |
| H22 | 1.406 | -2.797 | 1.112 | 48.0 | -107.6 | 145.3 |
| H23 | -0.951 | -2.098 | 0.615 | 209.4 | -209.9 | -244.6 |

Bond to hydrogen, length, relaxed length, force on H away from its neighbour:
C4–H12 1.161 1.088 -188.2
C4–H13 1.157 1.089 -172.3
C5–H14 1.000 1.088 360.8
C6–H15 1.138 1.093 -125.9
C6–H16 1.150 1.095 -130.1
O7–H17 1.030 0.959 -285.8
C8–H18 1.116 1.097 -33.6
C9–H19 1.142 1.089 -118.3
C9–H20 1.205 1.092 -250.6
C10–H21 1.087 1.090 29.6
C10–H22 1.040 1.094 184.5
O11–H23 1.094 0.963 -383.7

## OC(O)(C[C@H]1CO1)c1ccc(F)cc1

Energy above the relaxed shape: 56.8 kJ/mol

| atom | x (Å) | y (Å) | z (Å) | Fx (kJ/mol/Å) | Fy (kJ/mol/Å) | Fz (kJ/mol/Å) |
| --- | --- | --- | --- | --- | --- | --- |
| O1 | -0.259 | -0.522 | -1.970 | -54.7 | -127.3 | 8.8 |
| C2 | 0.236 | -0.540 | -0.645 | -115.3 | 277.7 | 69.4 |
| O3 | 0.916 | -1.655 | -0.336 | 370.5 | -116.3 | -118.5 |
| C4 | 1.102 | 0.753 | -0.560 | -9.5 | 51.5 | -21.1 |
| C5 | 2.160 | 0.731 | -1.642 | -13.0 | 45.8 | 144.5 |
| C6 | 3.545 | 1.066 | -1.318 | -3.2 | -30.5 | 135.7 |
| O7 | 3.133 | -0.302 | -1.472 | 24.4 | -29.0 | -49.0 |
| C8 | -0.911 | -0.412 | 0.380 | 21.9 | 37.0 | -84.8 |
| C9 | -0.818 | -1.018 | 1.612 | -241.8 | 77.0 | -25.0 |
| C10 | -1.928 | -0.896 | 2.472 | 180.8 | -171.9 | 216.1 |
| C11 | -3.001 | -0.154 | 2.135 | -67.6 | 90.7 | -29.3 |
| F12 | -4.003 | -0.039 | 3.014 | -32.8 | -2.1 | 17.2 |
| C13 | -3.093 | 0.542 | 0.934 | 163.3 | -138.4 | 49.7 |
| C14 | -2.027 | 0.383 | 0.063 | 10.6 | -9.6 | -27.7 |
| H15 | -0.774 | -1.356 | -2.024 | 37.4 | 77.0 | -28.2 |
| H16 | 1.866 | -1.576 | -0.779 | -263.0 | -24.6 | 128.3 |
| H17 | 1.587 | 0.816 | 0.425 | -20.2 | -17.4 | -22.6 |
| H18 | 0.476 | 1.684 | -0.678 | 42.0 | -104.9 | 5.3 |
| H19 | 1.802 | 0.880 | -2.628 | -9.3 | -4.9 | -82.1 |
| H20 | 3.867 | 1.296 | -0.290 | -49.5 | 4.0 | -45.9 |
| H21 | 4.214 | 1.432 | -2.050 | 44.7 | 16.2 | -85.7 |
| H22 | -0.032 | -1.654 | 1.828 | 139.7 | -91.3 | 52.3 |
| H23 | -1.891 | -1.413 | 3.492 | -21.5 | 80.5 | -156.3 |
| H24 | -3.950 | 1.086 | 0.730 | -129.1 | 99.1 | -48.8 |
| H25 | -2.053 | 0.833 | -0.918 | -4.5 | 11.8 | -2.3 |

Bond to hydrogen, length, relaxed length, force on H away from its neighbour:
O1–H15 0.982 0.962 -83.5
O3–H16 1.051 0.966 -293.6
C4–H17 1.100 1.090 -30.1
C4–H18 1.128 1.090 -110.4
C5–H19 1.060 1.082 78.9
C6–H20 1.102 1.083 -56.5
C6–H21 1.057 1.082 93.2
C9–H22 1.034 1.079 173.3
C10–H23 1.144 1.080 -176.4
C13–H24 1.035 1.080 168.5
C14–H25 1.080 1.081 7.1

## C=CC[C@H]1C[C@@H]1OC(C)=O

Energy above the relaxed shape: 482.3 kJ/mol

| atom | x (Å) | y (Å) | z (Å) | Fx (kJ/mol/Å) | Fy (kJ/mol/Å) | Fz (kJ/mol/Å) |
| --- | --- | --- | --- | --- | --- | --- |
| C1 | 1.794 | -2.066 | -2.138 | -835.8 | -150.1 | -628.2 |
| C2 | 0.986 | -1.690 | -1.214 | 45.6 | 127.6 | 339.1 |
| C3 | -0.490 | -1.494 | -1.273 | 170.2 | -83.6 | 721.1 |
| C4 | -0.909 | -0.149 | -0.768 | -233.8 | -820.5 | 497.7 |
| C5 | -2.157 | -0.007 | -0.044 | -314.3 | -467.8 | -25.4 |
| C6 | -1.027 | 0.007 | 0.792 | 164.5 | 669.6 | -513.1 |
| O7 | -0.541 | 1.360 | 1.151 | -219.5 | -70.9 | 44.7 |
| C8 | 0.686 | 1.439 | 1.612 | 250.1 | -122.3 | -72.3 |
| C9 | 1.026 | 2.976 | 2.066 | -210.5 | -588.9 | 309.2 |
| O10 | 1.440 | 0.447 | 1.529 | -107.3 | 262.2 | 97.2 |
| H11 | 2.722 | -2.049 | -2.188 | 796.5 | -6.4 | 27.1 |
| H12 | 1.285 | -2.331 | -3.282 | 136.1 | 60.1 | 305.8 |
| H13 | 1.592 | -1.409 | -0.277 | -165.1 | -16.9 | -88.7 |
| H14 | -0.999 | -2.301 | -0.589 | 103.2 | 127.0 | -28.1 |
| H15 | -0.920 | -1.830 | -2.054 | -236.4 | -132.6 | -625.0 |
| H16 | -0.471 | 0.502 | -1.255 | 333.5 | 681.8 | -389.0 |
| H17 | -2.984 | -0.883 | 0.042 | 238.5 | 164.3 | -19.8 |
| H18 | -2.652 | 0.786 | -0.297 | -263.2 | 471.3 | -68.6 |
| H19 | -0.890 | -0.680 | 1.423 | 162.4 | -492.9 | 453.9 |
| H20 | 1.959 | 2.813 | 2.574 | 42.7 | 106.0 | -19.0 |
| H21 | 0.826 | 3.461 | 1.218 | 30.1 | 245.2 | -299.8 |
| H22 | 0.142 | 3.121 | 2.742 | 112.6 | 37.9 | -19.0 |

Bond to hydrogen, length, relaxed length, force on H away from its neighbour:
C1–H11 0.930 1.080 793.6
C1–H12 1.280 1.083 -339.9
C2–H13 1.151 1.086 -163.3
C3–H14 1.174 1.095 -148.4
C3–H15 0.953 1.092 665.8
C4–H16 0.923 1.083 843.9
C5–H17 1.208 1.079 -283.9
C5–H18 0.968 1.078 538.4
C6–H19 0.943 1.080 686.5
C9–H20 1.075 1.084 12.0
C9–H21 0.997 1.089 368.2
C9–H22 1.122 1.087 -95.2

## CS(=O)(=O)C1=C[C@H]1N

Energy above the relaxed shape: 27.0 kJ/mol

| atom | x (Å) | y (Å) | z (Å) | Fx (kJ/mol/Å) | Fy (kJ/mol/Å) | Fz (kJ/mol/Å) |
| --- | --- | --- | --- | --- | --- | --- |
| C1 | -0.488 | 0.036 | 2.284 | -134.8 | -72.9 | 22.5 |
| S2 | -1.302 | -0.074 | 0.692 | 64.6 | -191.7 | 137.1 |
| O3 | -1.650 | 1.226 | 0.296 | -77.2 | 197.4 | -54.4 |
| O4 | -2.268 | -1.131 | 0.750 | 12.7 | 25.5 | -5.3 |
| C5 | -0.016 | -0.534 | -0.345 | 71.4 | -38.4 | -81.0 |
| C6 | 0.270 | -1.271 | -1.393 | 9.7 | -19.8 | -31.5 |
| C7 | 1.229 | -0.108 | -1.147 | -172.8 | -167.6 | 26.2 |
| N8 | 1.192 | 0.938 | -2.082 | 199.9 | 268.8 | 70.7 |
| H9 | -0.065 | -0.937 | 2.563 | -29.9 | 23.1 | -9.6 |
| H10 | 0.274 | 0.763 | 2.223 | 80.4 | 83.2 | -13.2 |
| H11 | -1.269 | 0.370 | 3.004 | 52.3 | -34.0 | -48.2 |
| H12 | -0.068 | -2.041 | -2.127 | 35.5 | 89.0 | 87.1 |
| H13 | 2.181 | -0.348 | -0.719 | 39.2 | 18.4 | 0.7 |
| H14 | 0.266 | 1.291 | -2.242 | -46.6 | -11.6 | -1.2 |
| H15 | 1.732 | 1.780 | -1.675 | -104.4 | -169.2 | -100.1 |

Bond to hydrogen, length, relaxed length, force on H away from its neighbour:
C1–H9 1.097 1.086 -34.5
C1–H10 1.055 1.087 116.2
C1–H11 1.114 1.088 -78.0
C6–H12 1.116 1.075 -129.4
C7–H13 1.071 1.084 31.0
N8–H14 1.004 1.012 39.1
N8–H15 1.080 1.009 -221.9